Calculated reaction enthalpies from bond strengths (gas phase, 298.15 K, bond dissociation enthalpies in kJ/mol, machine-learned potential, ±3 kJ/mol)

CS(=O)(=O)c1cccnc1Cc1ccccc1 + hydrogen, [H][H] -> toluene, Cc1ccccc1 + 3-methylsulfonylpyridine, CS(=O)(=O)c1cccnc1; broken C-C in CS(=O)(=O)c1cccnc1Cc1ccccc1 374.8, H-H in hydrogen, [H][H] 435.4; formed C-H in toluene, Cc1ccccc1 374.7, C-H in 3-methylsulfonylpyridine, CS(=O)(=O)c1cccnc1 453.2; ΔH 810.2 - 827.9 = -17.7 kJ/mol

CS(=O)(=O)c1cccnc1O + chlorine, ClCl -> hydrogen chloride, Cl + O=S(=O)(CCl)c1cccnc1O; broken H-C in CS(=O)(=O)c1cccnc1O 436.7, Cl-Cl in chlorine, ClCl 242.0; formed H-Cl in hydrogen chloride, Cl 431.1, C-Cl in O=S(=O)(CCl)c1cccnc1O 342.6; ΔH 678.7 - 773.7 = -95.0 kJ/mol